**Computed electron affinities of radicals (isolated molecules, 298.15 K, ±0.019 eV)**

radical	anion	electron affinity (eV)
CS(=O)(=O)[CH]BC1CO1	CS(=O)(=O)[CH-]BC1CO1	3.464
[CH2]S(=O)(=O)CBN	[CH2-]S(=O)(=O)CBN	2.183
CS(=O)(=O)[CH]BN	CS(=O)(=O)[CH-]BN	2.638
CS(=O)(=O)CB[NH]	CS(=O)(=O)CB[NH-]	3.015
CS(=O)(=O)[CH]Bc1cccs1	CS(=O)(=O)[CH-]Bc1cccs1	3.367